A distorted molecule: calculated positions (bohr), relaxed positions (bohr), forces (hartree/bohr, ±0.00018) and work on the way back, half of force times distance (hartree); atoms in the order of the SMILES, hydrogens last

**CP(C)/C=C\c1ccco1**

atom x y z x0 y0 z0 Fx Fy Fz work
C1 0.553 3.584 5.557 0.255 3.558 5.264 -0.1610 -0.0633 0.0124 0.0230
P2 -0.557 1.212 2.971 -0.539 1.085 2.967 0.0171 -0.0188 0.0316 0.0013
C3 -2.670 3.043 1.232 -2.689 2.892 0.910 0.0519 -0.0043 -0.1573 0.0252
C4 2.034 1.302 0.841 2.318 1.210 1.076 0.0502 -0.0260 -0.0001 0.0083
C5 2.803 -0.576 -0.918 2.841 -0.177 -0.992 0.1663 0.2474 0.1188 0.0481
C6 1.420 -2.070 -1.907 1.271 -2.074 -2.170 -0.2269 -0.2657 -0.1801 0.0411
C7 -1.193 -3.394 -1.679 -0.997 -3.200 -1.654 0.1040 -0.0033 -0.0626 0.0091
C8 -1.595 -5.403 -3.838 -1.422 -5.003 -3.615 0.1283 0.1665 0.0633 0.0515
C9 0.466 -4.618 -5.298 0.597 -4.839 -5.183 0.0048 -0.0294 0.0246 0.0050
O10 2.422 -3.080 -4.309 2.255 -3.079 -4.344 -0.0722 -0.0208 0.0104 0.0058
H11 0.703 4.980 4.477 0.864 5.300 4.347 0.0413 0.1262 -0.0842 0.0290
H12 1.938 2.796 6.411 1.755 2.885 6.503 0.0975 -0.0419 0.0587 -0.0081
H13 -1.064 4.275 6.860 -1.396 3.955 6.428 0.0238 -0.0264 -0.0160 0.0037
H14 -2.096 4.706 0.069 -1.882 4.712 0.381 -0.0013 0.0040 0.0332 0.0051
H15 -3.231 2.032 -1.084 -3.080 1.812 -0.796 0.0165 0.0072 0.0706 0.0106
H16 -4.300 2.982 2.060 -4.466 3.198 1.907 -0.1027 0.0149 0.0459 0.0066
H17 3.702 2.416 1.276 3.772 2.518 1.697 -0.0064 0.0109 0.0069 0.0018
H18 4.669 0.051 -1.936 4.630 0.112 -1.945 -0.0359 -0.0237 0.0202 -0.0001
H19 -2.142 -2.804 -0.133 -2.183 -2.822 -0.048 -0.0436 0.0052 0.0466 0.0028
H20 -3.122 -6.448 -3.657 -3.017 -6.243 -3.826 -0.0661 -0.0542 -0.0153 -0.0077
H21 0.948 -5.569 -6.955 1.110 -5.797 -6.898 0.0143 -0.0047 -0.0275 0.0009

Sum of the work: 0.2630 hartree. Energy above the relaxed shape: 0.2686 hartree